**Conformers of [SiH3][C@@H]1C=C[C@@H](Cc2ccccc2)C=C1, computed (gas phase, atoms numbered as in the SMILES, hydrogens last, ±0.1 kcal/mol)**

conformer: shape | energy above the lowest (kcal/mol)
1: C4-C5-C6-C7 -173°; C5-C6-C7-C8 -104° | 0.00
2: C4-C5-C6-C7 62°; C5-C6-C7-C8 89° | 0.63
3: C4-C5-C6-C7 61°; C5-C6-C7-C8 88° | 0.64
4: C4-C5-C6-C7 62°; C5-C6-C7-C8 -89° | 0.69